Calculated electron affinities of radicals (isolated molecules, 298.15 K, ±0.02 eV)

| radical | anion | electron affinity (eV) |
| --- | --- | --- |
| N#C[CH]C(=O)CCN | N#C[CH-]C(=O)CCN | 3.041 |
| N#CCC(=O)[CH]CN | N#CCC(=O)[CH-]CN | 2.501 |
| N#C[CH]C(N)CC1CC1 | N#C[CH-]C(N)CC1CC1 | 1.651 |
| N#CCC([NH])CC1CC1 | N#CCC([NH-])CC1CC1 | 1.490 |
| [CH2]S(=O)C1NC1CCO | [CH2-]S(=O)C1NC1CCO | 2.268 |
| CS(=O)[C]1NC1CCO | CS(=O)[C-]1NC1CCO | 2.166 |
| CS(=O)C1[N]C1CCO | CS(=O)C1[N-]C1CCO | 2.217 |
| CS(=O)C1NC1CC[O] | CS(=O)C1NC1CC[O-] | 2.604 |
| CS[C]1C=CC=CC1=O | CS[c-]1ccccc1=O | 2.437 |